**Computed electron affinities of radicals (gas phase, 298.15 K, ±3 kJ/mol)**

| radical | anion | electron affinity (kJ/mol) |
| --- | --- | --- |
| CCOCOc1cc(C(=O)[N]C2CCOC(NN)C2)nnn1 | CCOCOc1cc(C(=O)[N-]C2CCOC(NN)C2)nnn1 | 335.5 |
| CCOCOc1cc(C(=O)NC2CCOC([N]N)C2)nnn1 | CCOCOc1cc(C(=O)NC2CCOC([N-]N)C2)nnn1 | 93.4 |
| CCOCOc1cc(C(=O)NC2CCOC(N[NH])C2)nnn1 | CCOCOc1cc(C(=O)NC2CCOC(N[NH-])C2)nnn1 | 104.8 |
| CCOCOc1ccsc1CC[O] | CCOCOc1ccsc1CC[O-] | 232.1 |
| CCOCOc1nnnc(F)c1[NH] | CCOCOc1nnnc(F)c1[NH-] | 286.0 |